# Conformers (computed, gas phase, atoms numbered as in the SMILES, hydrogens last, machine-learned potential, ±0.1 kcal/mol)

## FC(F)[C@@H]1CC[C@@H](C(F)(F)F)CC1

conformer	shape	relative energy (kcal/mol)
1	F1-C2-C4-C5 -60°; C6-C7-C8-F9 62°; C2 on C4 equatorial; C8 on C7 equatorial	0.00
2	F1-C2-C4-C5 62°; C6-C7-C8-F9 178°	5.37
3	F1-C2-C4-C5 62°; C6-C7-C8-F9 -61°	6.85

## CC(=O)[C@]1(CN)C[C@H]([N+](=O)[O-])[C@H](C(F)F)[C@@H]1NO

conformer	shape	relative energy (kcal/mol)
1	C1-C2-C4-C5 -58°; C2-C4-C5-N6 -169°; C4-C5-N6-H24 -160°; C7-C8-N9-O10 -70°; C8-C12-C13-F14 163°; hydrogen bond N17-H···O10 2.15 Å	0.00
2	C1-C2-C4-C5 -43°; C2-C4-C5-N6 -55°; C4-C5-N6-H24 -70°; C7-C8-N9-O10 -64°; C8-C12-C13-F14 62°	1.29
3	C1-C2-C4-C5 53°; C2-C4-C5-N6 53°; C4-C5-N6-H24 177°; C7-C8-N9-O10 -174°; C8-C12-C13-F14 -22°; hydrogen bond N17-H···O3 2.05 Å	2.16
4	C1-C2-C4-C5 154°; C2-C4-C5-N6 180°; C4-C5-N6-H24 151°; C7-C8-N9-O10 -76°; C8-C12-C13-F14 40°; hydrogen bond N17-H···O10 2.06 Å	2.34
5	C1-C2-C4-C5 -48°; C2-C4-C5-N6 -161°; C4-C5-N6-H24 -164°; C7-C8-N9-O10 -14°; C8-C12-C13-F14 176°	3.12

## CC(=O)[C@]1(CN)C[C@H]([N+](=O)[O-])[C@@H](C(F)F)[C@@H]1NO

conformer	shape	relative energy (kcal/mol)
1	C1-C2-C4-C5 54°; C2-C4-C5-N6 46°; C4-C5-N6-H24 -169°; C7-C8-N9-O10 -42°; C8-C12-C13-F14 56°; hydrogen bond N6-H···O18 2.05 Å; hydrogen bond N17-H···O3 2.06 Å	0.00
2	C1-C2-C4-C5 -177°; C2-C4-C5-N6 61°; C4-C5-N6-H24 165°; C7-C8-N9-O10 108°; C8-C12-C13-F14 -175°; hydrogen bond N6-H···O3 2.20 Å; hydrogen bond O18-H···N6 1.85 Å	1.98
3	C1-C2-C4-C5 -174°; C2-C4-C5-N6 66°; C4-C5-N6-H24 160°; C7-C8-N9-O10 -109°; C8-C12-C13-F14 56°; hydrogen bond O18-H···N6 2.01 Å	2.08
4	C1-C2-C4-C5 -39°; C2-C4-C5-N6 -68°; C4-C5-N6-H24 -168°; C7-C8-N9-O10 -79°; C8-C12-C13-F14 62°; hydrogen bond O18-H···O3 2.18 Å	2.78
5	C1-C2-C4-C5 -31°; C2-C4-C5-N6 171°; C4-C5-N6-H24 -66°; C7-C8-N9-O10 -149°; C8-C12-C13-F14 61°	3.09

## C=CO[C@H](/C=C/[SiH3])P(C)C

conformer	shape	relative energy (kcal/mol)
1	C1-C2-O3-C4 6°; C2-O3-C4-C5 -81°; O3-C4-C5-C6 -10°; O3-C4-P8-C9 -52°	0.00
2	C1-C2-O3-C4 177°; C2-O3-C4-C5 -76°; O3-C4-C5-C6 -9°; O3-C4-P8-C9 -52°	0.87
3	C1-C2-O3-C4 5°; C2-O3-C4-C5 -79°; O3-C4-C5-C6 -16°; O3-C4-P8-C9 68°	1.75
4	C1-C2-O3-C4 -6°; C2-O3-C4-C5 -130°; O3-C4-C5-C6 -4°; O3-C4-P8-C9 -50°	1.85

## C=CO[C@H](/C=C\[SiH3])P(C)C

conformer	shape	relative energy (kcal/mol)
1	C1-C2-O3-C4 9°; C2-O3-C4-C5 -88°; O3-C4-C5-C6 -16°; O3-C4-P8-C9 48°	0.00
2	C1-C2-O3-C4 -1°; C2-O3-C4-C5 -77°; O3-C4-C5-C6 144°; O3-C4-P8-C9 -167°	1.03
3	C1-C2-O3-C4 5°; C2-O3-C4-C5 -80°; O3-C4-C5-C6 -28°; O3-C4-P8-C9 -74°	1.16
4	C1-C2-O3-C4 176°; C2-O3-C4-C5 -72°; O3-C4-C5-C6 164°; O3-C4-P8-C9 53°	2.16

## CS(=O)(=O)C[C@]1(NO)CCCC[C@@H]1N

conformer	shape	relative energy (kcal/mol)
1	C1-S2-C5-C6 -158°; S2-C5-C6-N7 69°; C5-C6-N7-O8 50°; C6-N7-O8-H21 129°; C12-C13-N14-H31 26°; C5 on C6 equatorial; N7 on C6 axial; N14 on C13 axial; hydrogen bond N7-H···O4 2.12 Å	0.00
2	C1-S2-C5-C6 -46°; S2-C5-C6-N7 -34°; C5-C6-N7-O8 -65°; C6-N7-O8-H21 103°; C12-C13-N14-H31 40°; C5 on C6 equatorial; N7 on C6 axial; N14 on C13 axial; hydrogen bond O8-H···O4 1.93 Å	0.15
3	C1-S2-C5-C6 -57°; S2-C5-C6-N7 -51°; C5-C6-N7-O8 82°; C6-N7-O8-H21 -106°; C12-C13-N14-H31 41°; C5 on C6 equatorial; N7 on C6 axial; N14 on C13 axial; hydrogen bond O8-H···O4 1.97 Å	1.91
4	C1-S2-C5-C6 50°; S2-C5-C6-N7 28°; C5-C6-N7-O8 71°; C6-N7-O8-H21 -101°; C12-C13-N14-H31 171°; hydrogen bond O8-H···O3 1.91 Å; hydrogen bond N14-H···O8 2.24 Å	2.79
5	C1-S2-C5-C6 157°; S2-C5-C6-N7 -61°; C5-C6-N7-O8 -55°; C6-N7-O8-H21 -124°; C12-C13-N14-H31 159°; hydrogen bond N7-H···O3 2.07 Å; hydrogen bond N14-H···O4 2.04 Å	3.00